Reaction enthalpies from bond strengths (calculated, gas phase, 298.15 K, bond dissociation enthalpies in kJ/mol, ±2 kJ/mol)

CCCNC(=O)C(N)Cc1ccccc1 + F (hydrogen fluoride) → NF + CCCNC(=O)CCc1ccccc1; broken N-C in CCCNC(=O)C(N)Cc1ccccc1 360, F-H in F (hydrogen fluoride) 570; formed N-F in NF 292, C-H in CCCNC(=O)CCc1ccccc1 403; ΔH 930 - 695 = 235 kJ/mol

C#CCC(C)COC(C)=O + ClCl (chlorine) → CC(=O)OCl + C#CCC(C)CCl; broken O-C in C#CCC(C)COC(C)=O 376, Cl-Cl in ClCl (chlorine) 242; formed O-Cl in CC(=O)OCl 197, C-Cl in C#CCC(C)CCl 359; ΔH 618 - 556 = 62 kJ/mol